**Bond dissociation enthalpies (computed, gas phase, 298.15 K, ±3 kJ/mol)**

CCOc1cc(C(C)(C)CC(F)F)ccn1:

{"bond": "C-C", "radicals_formed": "[CH3] (methyl radical) + [CH2]Oc1cc(C(C)(C)CC(F)F)ccn1", "bond_dissociation_enthalpy_kj_per_mol": 375}
{"bond": "C-O", "radicals_formed": "[CH2]C (ethyl radical) + CC(C)(CC(F)F)c1ccnc([O])c1", "bond_dissociation_enthalpy_kj_per_mol": 320}
{"bond": "C-O", "radicals_formed": "CC[O] + CC(C)(CC(F)F)c1c[c]ncc1", "bond_dissociation_enthalpy_kj_per_mol": 440}
{"bond": "C-C", "radicals_formed": "CCOc1c[c]ccn1 + C[C](C)CC(F)F", "bond_dissociation_enthalpy_kj_per_mol": 412}
{"bond": "C-C", "radicals_formed": "CCOc1cc([C](C)CC(F)F)ccn1 + [CH3] (methyl radical)", "bond_dissociation_enthalpy_kj_per_mol": 319}
{"bond": "C-C", "radicals_formed": "CCOc1cc([C](C)C)ccn1 + [CH2]C(F)F", "bond_dissociation_enthalpy_kj_per_mol": 325}
{"bond": "C-C", "radicals_formed": "[CH2]C(C)(C)c1ccnc(OCC)c1 + F[CH]F", "bond_dissociation_enthalpy_kj_per_mol": 399}
{"bond": "C-F", "radicals_formed": "CCOc1cc(C(C)(C)C[CH]F)ccn1 + [F] (fluorine atom)", "bond_dissociation_enthalpy_kj_per_mol": 505}
{"bond": "C-H", "radicals_formed": "[CH2]COc1cc(C(C)(C)CC(F)F)ccn1 + [H] (hydrogen atom)", "bond_dissociation_enthalpy_kj_per_mol": 429}
{"bond": "C-H", "radicals_formed": "C[CH]Oc1cc(C(C)(C)CC(F)F)ccn1 + [H] (hydrogen atom)", "bond_dissociation_enthalpy_kj_per_mol": 407}
{"bond": "C-H", "radicals_formed": "CCOc1[c]c(C(C)(C)CC(F)F)ccn1 + [H] (hydrogen atom)", "bond_dissociation_enthalpy_kj_per_mol": 476}
{"bond": "C-H", "radicals_formed": "[CH2]C(C)(CC(F)F)c1ccnc(OCC)c1 + [H] (hydrogen atom)", "bond_dissociation_enthalpy_kj_per_mol": 431}
{"bond": "C-H", "radicals_formed": "CCOc1cc(C(C)(C)[CH]C(F)F)ccn1 + [H] (hydrogen atom)", "bond_dissociation_enthalpy_kj_per_mol": 422}
{"bond": "C-H", "radicals_formed": "CCOc1cc(C(C)(C)C[C](F)F)ccn1 + [H] (hydrogen atom)", "bond_dissociation_enthalpy_kj_per_mol": 425}
{"bond": "C-H", "radicals_formed": "CCOc1cc(C(C)(C)CC(F)F)[c]cn1 + [H] (hydrogen atom)", "bond_dissociation_enthalpy_kj_per_mol": 475}
{"bond": "C-H", "radicals_formed": "CCOc1cc(C(C)(C)CC(F)F)c[c]n1 + [H] (hydrogen atom)", "bond_dissociation_enthalpy_kj_per_mol": 452}

CCOc1cc(C)c(C(=O)O)c(B(O)O)c1:

{"bond": "C-C", "radicals_formed": "[CH3] (methyl radical) + [CH2]Oc1cc(C)c(C(=O)O)c(B(O)O)c1", "bond_dissociation_enthalpy_kj_per_mol": 374}
{"bond": "C-O", "radicals_formed": "[CH2]C (ethyl radical) + Cc1cc([O])cc(B(O)O)c1C(=O)O", "bond_dissociation_enthalpy_kj_per_mol": 290}
{"bond": "C-O", "radicals_formed": "CC[O] + Cc1c[c]cc(B(O)O)c1C(=O)O", "bond_dissociation_enthalpy_kj_per_mol": 432}
{"bond": "C-C", "radicals_formed": "CCOc1c[c]c(C(=O)O)c(B(O)O)c1 + [CH3] (methyl radical)", "bond_dissociation_enthalpy_kj_per_mol": 433}
{"bond": "C-C", "radicals_formed": "CCOc1cc(C)[c]c(B(O)O)c1 + O=[C]O", "bond_dissociation_enthalpy_kj_per_mol": 438}
{"bond": "C-O", "radicals_formed": "CCOc1cc(C)c([C]=O)c(B(O)O)c1 + [OH] (hydroxyl radical)", "bond_dissociation_enthalpy_kj_per_mol": 428}
{"bond": "C-B", "radicals_formed": "CCOc1c[c]c(C(=O)O)c(C)c1 + O[B]O", "bond_dissociation_enthalpy_kj_per_mol": 479}
{"bond": "B-O", "radicals_formed": "CCOc1cc(C)c(C(=O)O)c([B]O)c1 + [OH] (hydroxyl radical)", "bond_dissociation_enthalpy_kj_per_mol": 614}
{"bond": "C-H", "radicals_formed": "[CH2]COc1cc(C)c(C(=O)O)c(B(O)O)c1 + [H] (hydrogen atom)", "bond_dissociation_enthalpy_kj_per_mol": 431}
{"bond": "C-H", "radicals_formed": "C[CH]Oc1cc(C)c(C(=O)O)c(B(O)O)c1 + [H] (hydrogen atom)", "bond_dissociation_enthalpy_kj_per_mol": 404}
{"bond": "C-H", "radicals_formed": "CCOc1[c]c(C)c(C(=O)O)c(B(O)O)c1 + [H] (hydrogen atom)", "bond_dissociation_enthalpy_kj_per_mol": 481}
{"bond": "C-H", "radicals_formed": "[CH2]c1cc(OCC)cc(B(O)O)c1C(=O)O + [H] (hydrogen atom)", "bond_dissociation_enthalpy_kj_per_mol": 390}
{"bond": "O-H", "radicals_formed": "CCOc1cc(C)c(C([O])=O)c(B(O)O)c1 + [H] (hydrogen atom)", "bond_dissociation_enthalpy_kj_per_mol": 451}
{"bond": "O-H", "radicals_formed": "CCOc1cc(C)c(C(=O)O)c(B([O])O)c1 + [H] (hydrogen atom)", "bond_dissociation_enthalpy_kj_per_mol": 479}
{"bond": "C-H", "radicals_formed": "CCOc1[c]c(B(O)O)c(C(=O)O)c(C)c1 + [H] (hydrogen atom)", "bond_dissociation_enthalpy_kj_per_mol": 467}

CCOc1cc(CC)ncn1:

{"bond": "C-C", "radicals_formed": "[CH3] (methyl radical) + [CH2]Oc1cc(CC)ncn1", "bond_dissociation_enthalpy_kj_per_mol": 376}
{"bond": "C-O", "radicals_formed": "[CH2]C (ethyl radical) + CCc1cc([O])ncn1", "bond_dissociation_enthalpy_kj_per_mol": 346}
{"bond": "C-O", "radicals_formed": "CC[O] + CCc1c[c]ncn1", "bond_dissociation_enthalpy_kj_per_mol": 444}
{"bond": "C-C", "radicals_formed": "CCOc1c[c]ncn1 + [CH2]C (ethyl radical)", "bond_dissociation_enthalpy_kj_per_mol": 420}
{"bond": "C-C", "radicals_formed": "[CH2]c1cc(OCC)ncn1 + [CH3] (methyl radical)", "bond_dissociation_enthalpy_kj_per_mol": 337}
{"bond": "C-H", "radicals_formed": "[CH2]COc1cc(CC)ncn1 + [H] (hydrogen atom)", "bond_dissociation_enthalpy_kj_per_mol": 432}
{"bond": "C-H", "radicals_formed": "C[CH]Oc1cc(CC)ncn1 + [H] (hydrogen atom)", "bond_dissociation_enthalpy_kj_per_mol": 408}
{"bond": "C-H", "radicals_formed": "CCOc1[c]c(CC)ncn1 + [H] (hydrogen atom)", "bond_dissociation_enthalpy_kj_per_mol": 483}
{"bond": "C-H", "radicals_formed": "C[CH]c1cc(OCC)ncn1 + [H] (hydrogen atom)", "bond_dissociation_enthalpy_kj_per_mol": 373}
{"bond": "C-H", "radicals_formed": "[CH2]Cc1cc(OCC)ncn1 + [H] (hydrogen atom)", "bond_dissociation_enthalpy_kj_per_mol": 427}
{"bond": "C-H", "radicals_formed": "CCOc1cc(CC)n[c]n1 + [H] (hydrogen atom)", "bond_dissociation_enthalpy_kj_per_mol": 452}

CCOc1cc(Cc2nnn[nH]2)on1:

{"bond": "C-C", "radicals_formed": "[CH3] (methyl radical) + [CH2]Oc1cc(Cc2nnn[nH]2)on1", "bond_dissociation_enthalpy_kj_per_mol": 383}
{"bond": "C-O", "radicals_formed": "[CH2]C (ethyl radical) + [O]c1cc(Cc2nnn[nH]2)on1", "bond_dissociation_enthalpy_kj_per_mol": 316}
{"bond": "C-O", "radicals_formed": "CC[O] + [c]1cc(Cc2nnn[nH]2)on1", "bond_dissociation_enthalpy_kj_per_mol": 458}
{"bond": "C-C", "radicals_formed": "CCOc1c[c]on1 + [CH2]c1nnn[nH]1", "bond_dissociation_enthalpy_kj_per_mol": 431}
{"bond": "C-C", "radicals_formed": "[CH2]c1cc(OCC)no1 + [c]1nnn[nH]1", "bond_dissociation_enthalpy_kj_per_mol": 429}
{"bond": "C-H", "radicals_formed": "[CH2]COc1cc(Cc2nnn[nH]2)on1 + [H] (hydrogen atom)", "bond_dissociation_enthalpy_kj_per_mol": 431}
{"bond": "C-H", "radicals_formed": "C[CH]Oc1cc(Cc2nnn[nH]2)on1 + [H] (hydrogen atom)", "bond_dissociation_enthalpy_kj_per_mol": 412}
{"bond": "C-H", "radicals_formed": "CCOc1[c]c(Cc2nnn[nH]2)on1 + [H] (hydrogen atom)", "bond_dissociation_enthalpy_kj_per_mol": 514}
{"bond": "C-H", "radicals_formed": "CCOc1cc([CH]c2nnn[nH]2)on1 + [H] (hydrogen atom)", "bond_dissociation_enthalpy_kj_per_mol": 339}
{"bond": "N-H", "radicals_formed": "CCOc1cc(CC2=NN=N[N]2)on1 + [H] (hydrogen atom)", "bond_dissociation_enthalpy_kj_per_mol": 469}